Computed positions (Å), molecules relaxed and distorted. Atoms in the order of the SMILES, hydrogens last

# NCc1cccc(/C=C\C(F)F)c1

Relaxed:
24
positions
N -3.06 -0.38 2.01
C -1.84 0.38 1.76
C -0.87 -0.43 0.93
C -0.62 -1.76 1.25
C 0.28 -2.50 0.48
C 0.94 -1.91 -0.59
C 0.72 -0.57 -0.91
C 1.43 0.02 -2.05
C 1.90 1.26 -2.16
C 1.86 2.29 -1.08
F 0.81 3.14 -1.26
F 2.99 3.04 -1.14
C -0.20 0.15 -0.14
H -3.68 0.14 2.62
H -3.56 -0.52 1.14
H -2.00 1.34 1.26
H -1.39 0.60 2.73
H -1.15 -2.22 2.07
H 0.47 -3.54 0.72
H 1.63 -2.50 -1.19
H 1.60 -0.66 -2.88
H 2.40 1.58 -3.06
H 1.78 1.87 -0.08
H -0.44 1.17 -0.42

2.00 eV higher:
24
positions
N -3.03 -0.38 2.06
C -1.87 0.31 1.79
C -0.88 -0.41 0.89
C -0.61 -1.71 1.22
C 0.30 -2.46 0.51
C 0.90 -1.92 -0.55
C 0.75 -0.57 -0.88
C 1.45 0.08 -1.99
C 1.83 1.29 -2.16
C 1.90 2.32 -1.01
F 0.80 3.18 -1.36
F 3.01 3.01 -1.16
C -0.09 0.15 -0.18
H -3.67 0.13 2.62
H -3.53 -0.54 1.18
H -2.07 1.36 1.23
H -1.41 0.63 2.73
H -1.11 -2.22 2.03
H 0.47 -3.55 0.71
H 1.55 -2.58 -1.15
H 1.62 -0.68 -2.95
H 2.44 1.57 -3.07
H 1.79 1.85 -0.12
H -0.35 1.08 -0.39

# COCO[P@](=O)(O)OP(=O)(O)O

Relaxed:
20
positions
C 1.87 -1.51 1.53
O 1.26 -0.69 0.55
C 0.88 -1.43 -0.59
O 0.16 -0.56 -1.42
P -1.42 -0.42 -1.24
O -2.12 -1.66 -0.98
O -1.83 0.41 -2.48
O -1.55 0.60 0.00
P -0.88 2.06 0.02
O -0.79 2.61 -1.33
O 0.43 1.86 0.84
O -1.78 2.91 0.96
H 2.15 -0.87 2.36
H 2.77 -1.99 1.13
H 1.17 -2.28 1.88
H 0.26 -2.28 -0.30
H 1.76 -1.75 -1.14
H -1.50 1.33 -2.41
H 0.84 0.98 0.71
H -1.68 2.70 1.89

0.38 eV higher:
20
positions
C 1.87 -1.51 1.53
O 1.26 -0.69 0.55
C 0.88 -1.43 -0.59
O 0.09 -0.48 -1.50
P -1.42 -0.42 -1.24
O -2.12 -1.66 -0.98
O -1.83 0.41 -2.48
O -1.55 0.60 0.00
P -0.88 2.06 0.02
O -0.79 2.61 -1.33
O 0.43 1.86 0.84
O -1.78 2.91 0.96
H 2.15 -0.87 2.36
H 2.77 -1.99 1.13
H 1.17 -2.28 1.88
H 0.26 -2.28 -0.30
H 1.76 -1.75 -1.14
H -1.50 1.33 -2.41
H 0.84 0.98 0.71
H -1.68 2.70 1.89

# O=[N+]([O-])c1ccc(CCl)[nH]1

0.47 eV higher:
15
positions
O -2.13 -2.70 0.90
N -2.03 -1.68 0.30
O -2.91 -1.16 -0.35
C -0.79 -0.96 0.30
C 0.42 -1.33 0.94
C 1.34 -0.27 0.63
C 0.60 0.67 -0.22
C 1.15 1.86 -0.84
Cl 0.15 3.28 -0.36
N -0.61 0.16 -0.39
H 0.56 -2.16 1.62
H 2.34 -0.17 0.99
H 1.11 1.75 -1.97
H 2.16 2.05 -0.56
H -1.39 0.66 -0.91

Relaxed:
15
positions
O -2.11 -2.70 0.93
N -2.01 -1.67 0.28
O -2.91 -1.17 -0.39
C -0.77 -0.99 0.30
C 0.40 -1.30 0.95
C 1.30 -0.26 0.63
C 0.65 0.62 -0.21
C 1.14 1.86 -0.85
Cl 0.16 3.29 -0.38
N -0.62 0.16 -0.41
H 0.56 -2.16 1.58
H 2.32 -0.16 0.96
H 1.08 1.81 -1.94
H 2.16 2.06 -0.55
H -1.37 0.61 -0.91

# NCCN(C=O)Cc1ccco1

0.80 eV higher:
24
positions
N 1.01 -2.19 -0.10
C -0.28 -1.74 -0.61
C -1.27 -1.24 0.44
N -0.73 -0.22 1.33
C -0.20 -0.58 2.53
O -0.13 -1.72 2.94
C -0.76 1.17 0.93
C 0.03 1.45 -0.30
C -0.29 1.97 -1.51
C 0.92 1.94 -2.29
C 1.87 1.41 -1.48
O 1.19 1.15 -0.27
H 1.52 -1.39 0.27
H 0.87 -2.81 0.69
H -0.76 -2.57 -1.14
H -0.09 -0.96 -1.35
H -1.57 -2.07 1.08
H -2.16 -0.83 -0.04
H 0.16 0.28 3.10
H -0.39 1.76 1.76
H -1.79 1.48 0.74
H -1.26 2.31 -1.81
H 1.05 2.27 -3.30
H 2.91 1.18 -1.62

Relaxed:
24
positions
N 1.01 -2.19 -0.10
C -0.28 -1.74 -0.61
C -1.27 -1.24 0.44
N -0.73 -0.22 1.33
C -0.20 -0.58 2.53
O -0.13 -1.72 2.94
C -0.76 1.17 0.93
C 0.03 1.45 -0.30
C -0.29 1.97 -1.51
C 0.92 1.94 -2.29
C 1.87 1.41 -1.48
O 1.35 1.10 -0.26
H 1.52 -1.39 0.27
H 0.87 -2.81 0.69
H -0.76 -2.57 -1.14
H -0.09 -0.96 -1.35
H -1.57 -2.07 1.08
H -2.16 -0.83 -0.04
H 0.16 0.28 3.10
H -0.39 1.76 1.76
H -1.79 1.48 0.74
H -1.26 2.31 -1.81
H 1.05 2.27 -3.30
H 2.91 1.18 -1.62

# CC(=O)CC[SiH2]C(C)=O

2.22 eV higher:
21
positions
C 2.07 1.72 -0.71
C 1.42 0.50 0.07
O 0.97 0.54 1.17
C 1.22 -0.82 -0.67
C 0.57 -1.91 0.05
Si -1.21 -1.64 0.20
C -1.65 0.33 -0.05
C -2.17 1.28 1.06
O -1.36 0.79 -1.24
H 2.15 2.61 -0.06
H 2.88 1.33 -1.36
H 1.27 1.86 -1.39
H 0.87 -0.75 -1.66
H 2.54 -1.13 -0.82
H 0.93 -1.93 1.12
H 0.76 -2.92 -0.22
H -2.00 -2.17 -0.89
H -1.85 -1.91 1.54
H -3.21 0.87 1.36
H -2.41 2.12 0.56
H -1.43 1.30 1.83

Relaxed:
21
positions
C 1.98 1.63 -0.71
C 1.41 0.48 0.07
O 0.99 0.62 1.20
C 1.34 -0.85 -0.64
C 0.53 -1.89 0.12
Si -1.32 -1.53 0.21
C -1.64 0.34 -0.09
C -2.21 1.23 0.98
O -1.32 0.78 -1.18
H 2.25 2.44 -0.04
H 2.84 1.32 -1.30
H 1.21 1.97 -1.40
H 0.95 -0.67 -1.65
H 2.37 -1.18 -0.78
H 0.90 -1.94 1.15
H 0.66 -2.87 -0.33
H -2.03 -2.22 -0.88
H -1.88 -1.97 1.50
H -3.16 0.82 1.34
H -2.35 2.24 0.60
H -1.52 1.24 1.82

# N#CC/C=C/[C@H]1C[C@H]1C#N

1.24 eV higher:
18
positions
N -1.67 3.36 1.37
C -1.95 2.36 0.84
C -2.33 1.08 0.19
C -1.13 0.37 -0.34
C 0.11 0.66 -0.17
C 1.29 -0.09 -0.66
C 2.31 -0.65 0.36
C 1.37 -1.54 -0.62
C 0.32 -2.30 0.13
N -0.47 -2.93 0.52
H -3.00 1.30 -0.71
H -2.90 0.44 0.79
H -1.34 -0.57 -0.81
H 0.34 1.67 0.30
H 1.71 0.28 -1.54
H 1.96 -0.59 1.43
H 3.29 -0.63 0.08
H 1.88 -2.10 -1.43

Relaxed:
18
positions
N -1.68 3.34 1.32
C -1.98 2.35 0.82
C -2.33 1.09 0.17
C -1.13 0.32 -0.32
C 0.14 0.71 -0.16
C 1.32 -0.06 -0.64
C 2.26 -0.67 0.34
C 1.41 -1.57 -0.53
C 0.36 -2.33 0.09
N -0.48 -2.95 0.58
H -3.00 1.30 -0.67
H -2.89 0.47 0.87
H -1.36 -0.61 -0.82
H 0.36 1.65 0.33
H 1.78 0.33 -1.54
H 1.99 -0.62 1.38
H 3.32 -0.65 0.13
H 1.90 -2.09 -1.34

# CN(C)C[C@H](CC=O)S(C)(=O)=O

Relaxed:
27
positions
C 0.00 2.33 0.28
N -0.41 1.36 -0.73
C -1.52 1.88 -1.51
C -0.75 0.08 -0.13
C 0.50 -0.72 0.21
C 1.40 -0.86 -1.01
C 2.23 0.38 -1.22
O 2.75 0.98 -0.31
S 0.07 -2.36 0.79
C -0.68 -2.09 2.37
O 1.29 -3.09 1.01
O -0.93 -2.90 -0.09
H -0.82 2.53 0.99
H 0.27 3.26 -0.21
H 0.87 1.97 0.82
H -1.24 2.83 -1.96
H -1.78 1.18 -2.30
H -2.42 2.05 -0.89
H -1.39 0.22 0.76
H -1.33 -0.50 -0.86
H 1.07 -0.27 1.02
H 2.10 -1.69 -0.87
H 0.80 -1.07 -1.90
H 2.38 0.70 -2.26
H 0.04 -1.60 3.02
H -1.59 -1.50 2.25
H -0.91 -3.08 2.75

4.36 eV higher:
27
positions
C 0.03 2.37 0.40
N -0.34 1.39 -0.71
C -1.54 1.87 -1.52
C -0.67 0.09 -0.13
C 0.51 -0.66 0.19
C 1.38 -0.90 -1.04
C 2.16 0.50 -1.24
O 2.81 0.86 -0.33
S 0.11 -2.32 0.77
C -0.68 -2.15 2.30
O 1.20 -3.12 1.14
O -0.86 -2.95 0.02
H -0.71 2.50 1.11
H 0.17 3.12 -0.40
H 0.89 1.91 0.74
H -1.20 2.77 -2.05
H -1.81 1.35 -2.34
H -2.34 2.06 -0.87
H -1.46 0.28 0.69
H -1.33 -0.37 -0.81
H 1.00 -0.43 0.94
H 2.07 -1.69 -0.82
H 0.82 -1.11 -1.89
H 2.42 0.60 -2.20
H 0.10 -1.60 3.04
H -1.58 -1.62 2.30
H -0.91 -2.97 2.78